**Computed bond dissociation enthalpies (isolated molecules, 298.15 K, machine-learned potential, ±1.9 kJ/mol)**

O=CCC=NCC1CC1

| bond | radicals formed | bond dissociation enthalpy (kJ/mol) |
| --- | --- | --- |
| C-C | [CH]=O (formyl radical) + [CH2]C=NCC1CC1 | 301 |
| C-C | [CH2]C=O + [CH]=NCC1CC1 | 345 |
| C-N | [N]=CCC=O + [CH2]C1CC1 | 307 |
| C-C | [CH2]N=CCC=O + [CH]1CC1 | 366 |
| C-H | O=[C]CC=NCC1CC1 + [H] (hydrogen atom) | 373 |
| C-H | O=C[CH]C=NCC1CC1 + [H] (hydrogen atom) | 352 |
| C-H | O=CC[C]=NCC1CC1 + [H] (hydrogen atom) | 405 |
| C-H | O=CCC=N[CH]C1CC1 + [H] (hydrogen atom) | 349 |
| C-H | O=CCC=NC[C]1CC1 + [H] (hydrogen atom) | 448 |
| C-H | O=CCC=NCC1[CH]C1 + [H] (hydrogen atom) | 455 |

O=CCC=NCCc1ccccc1

| bond | radicals formed | bond dissociation enthalpy (kJ/mol) |
| --- | --- | --- |
| C-C | [CH]=O (formyl radical) + [CH2]C=NCCc1ccccc1 | 301 |
| C-C | [CH2]C=O + [CH]=NCCc1ccccc1 | 349 |
| C-N | [N]=CCC=O + [CH2]Cc1ccccc1 | 325 |
| C-C | [CH2]N=CCC=O + [CH2]c1ccccc1 (benzyl radical) | 282 |
| C-C | [CH2]CN=CCC=O + [c]1ccccc1 (phenyl radical) | 437 |
| C-H | O=[C]CC=NCCc1ccccc1 + [H] (hydrogen atom) | 374 |
| C-H | O=C[CH]C=NCCc1ccccc1 + [H] (hydrogen atom) | 353 |
| C-H | O=CC[C]=NCCc1ccccc1 + [H] (hydrogen atom) | 407 |
| C-H | O=CCC=N[CH]Cc1ccccc1 + [H] (hydrogen atom) | 365 |
| C-H | O=CCC=NC[CH]c1ccccc1 + [H] (hydrogen atom) | 379 |
| C-H | O=CCC=NCCc1[c]cccc1 + [H] (hydrogen atom) | 471 |
| C-H | O=CCC=NCCc1c[c]ccc1 + [H] (hydrogen atom) | 471 |
| C-H | O=CCC=NCCc1cc[c]cc1 + [H] (hydrogen atom) | 473 |

O=CCC=NCO

| bond | radicals formed | bond dissociation enthalpy (kJ/mol) |
| --- | --- | --- |
| C-C | [CH]=O (formyl radical) + [CH2]C=NCO | 299 |
| C-C | [CH2]C=O + [CH]=NCO | 346 |
| C-N | [N]=CCC=O + [CH2]O | 315 |
| C-O | [CH2]N=CCC=O + [OH] (hydroxyl radical) | 356 |
| C-H | O=[C]CC=NCO + [H] (hydrogen atom) | 374 |
| C-H | O=C[CH]C=NCO + [H] (hydrogen atom) | 351 |
| C-H | O=CC[C]=NCO + [H] (hydrogen atom) | 407 |
| C-H | O=CCC=N[CH]O + [H] (hydrogen atom) | 326 |
| O-H | [O]CN=CCC=O + [H] (hydrogen atom) | 436 |

O=CCC=NCS

| bond | radicals formed | bond dissociation enthalpy (kJ/mol) |
| --- | --- | --- |
| C-C | [CH]=O (formyl radical) + [CH2]C=NCS | 298 |
| C-C | [CH2]C=O + [CH]=NCS | 348 |
| C-N | [N]=CCC=O + [CH2]S | 289 |
| C-S | [CH2]N=CCC=O + [SH] (sulfanyl radical) | 262 |
| C-H | O=[C]CC=NCS + [H] (hydrogen atom) | 374 |
| C-H | O=C[CH]C=NCS + [H] (hydrogen atom) | 353 |
| C-H | O=CC[C]=NCS + [H] (hydrogen atom) | 409 |
| C-H | O=CCC=N[CH]S + [H] (hydrogen atom) | 346 |
| S-H | O=CCC=NC[S] + [H] (hydrogen atom) | 366 |

O=CCC=NC[N+](=O)[O-]

| bond | radicals formed | bond dissociation enthalpy (kJ/mol) |
| --- | --- | --- |
| C-C | [CH]=O (formyl radical) + [CH2]C=NC[N+](=O)[O-] | 301 |
| C-C | [CH2]C=O + [CH]=NC[N+](=O)[O-] | 353 |
| C-N | [N]=CCC=O + [CH2][N+](=O)[O-] | 310 |
| C-H | O=[C]CC=NC[N+](=O)[O-] + [H] (hydrogen atom) | 376 |
| C-H | O=C[CH]C=NC[N+](=O)[O-] + [H] (hydrogen atom) | 359 |
| C-H | O=CC[C]=NC[N+](=O)[O-] + [H] (hydrogen atom) | 412 |
| C-H | O=CCC=N[CH][N+](=O)[O-] + [H] (hydrogen atom) | 364 |
| C-N | [CH2]N=CCC=O + O=[N+][O-] | 199 |

O=CCN=CCBr

| bond | radicals formed | bond dissociation enthalpy (kJ/mol) |
| --- | --- | --- |
| C-C | [CH]=O (formyl radical) + [CH2]N=CCBr | 290 |
| C-N | [CH2]C=O + [N]=CCBr | 286 |
| C-C | [CH]=NCC=O + [CH2]Br | 375 |
| C-Br | [CH2]C=NCC=O + [Br] (bromine atom) | 244 |
| C-H | O=[C]CN=CCBr + [H] (hydrogen atom) | 376 |
| C-H | O=C[CH]N=CCBr + [H] (hydrogen atom) | 336 |
| C-H | O=CCN=[C]CBr + [H] (hydrogen atom) | 417 |
| C-H | O=CCN=C[CH]Br + [H] (hydrogen atom) | 370 |

O=CCN=CCC1CC1

| bond | radicals formed | bond dissociation enthalpy (kJ/mol) |
| --- | --- | --- |
| C-C | [CH]=O (formyl radical) + [CH2]N=CCC1CC1 | 297 |
| C-N | [CH2]C=O + [N]=CCC1CC1 | 280 |
| C-C | [CH]=NCC=O + [CH2]C1CC1 | 369 |
| C-C | [CH2]C=NCC=O + [CH]1CC1 | 366 |
| C-H | O=[C]CN=CCC1CC1 + [H] (hydrogen atom) | 376 |
| C-H | O=C[CH]N=CCC1CC1 + [H] (hydrogen atom) | 336 |
| C-H | O=CCN=[C]CC1CC1 + [H] (hydrogen atom) | 410 |
| C-H | O=CCN=C[CH]C1CC1 + [H] (hydrogen atom) | 354 |
| C-H | O=CCN=CC[C]1CC1 + [H] (hydrogen atom) | 447 |
| C-H | O=CCN=CCC1[CH]C1 + [H] (hydrogen atom) | 455 |

O=CCN=CCF

| bond | radicals formed | bond dissociation enthalpy (kJ/mol) |
| --- | --- | --- |
| C-C | [CH]=O (formyl radical) + [CH2]N=CCF | 292 |
| C-N | [CH2]C=O + [N]=CCF | 283 |
| C-C | [CH]=NCC=O + [CH2]F | 378 |
| C-F | [CH2]C=NCC=O + [F] (fluorine atom) | 413 |
| C-H | O=[C]CN=CCF + [H] (hydrogen atom) | 376 |
| C-H | O=C[CH]N=CCF + [H] (hydrogen atom) | 345 |
| C-H | O=CCN=[C]CF + [H] (hydrogen atom) | 411 |
| C-H | O=CCN=C[CH]F + [H] (hydrogen atom) | 368 |